## Reaction energies (calculated, gas phase, 298.15 K, machine-learned potential, ±3 kJ/mol)

| reaction | type | reaction enthalpy (kJ/mol) |
| --- | --- | --- |
| O=Cc1ncc[nH]1 + O[N+](=O)[O-] (nitric acid) → O=Cc1nc([N+](=O)[O-])c[nH]1 + O (water) | nitration of the aromatic ring with nitric acid | -109.6 |
| O=[N+]([O-])c1c[nH]c(Br)n1 + O[N+](=O)[O-] (nitric acid) → O=[N+]([O-])c1nc(Br)[nH]c1[N+](=O)[O-] + O (water) | nitration of the aromatic ring with nitric acid | -70.0 |
| O=[N+]([O-])c1c[nH]c(C2CC2)n1 + [H][H] (hydrogen) → CC(C)c1nc([N+](=O)[O-])c[nH]1 | opening of the three-membered ring with hydrogen | -151.8 |
| O=[N+]([O-])c1c[nH]c(CO)n1 + ClCl (chlorine) → O=[N+]([O-])c1c[nH]c(C(O)Cl)n1 + Cl (hydrogen chloride) | chlorination of a saturated carbon | -130.1 |